**Calculated enthalpies of isomers of C11H12N2O4 (isolated molecules, 298.15 K, ±1.1 kJ/mol)**

{"isomer": "CC(=O)CC/C(=N\\O)c1ccc([N+](=O)[O-])cc1", "relative_enthalpy_kj_per_mol": 0}
{"isomer": "CC(=O)CC/C(=N/O)c1ccc([N+](=O)[O-])cc1", "relative_enthalpy_kj_per_mol": 4}